Electron affinities of radicals, computed (isolated molecules, 298.15 K, ±0.5 kcal/mol):

| radical | anion | electron affinity (kcal/mol) |
| --- | --- | --- |
| COc1ccncc1[S] | COc1ccncc1[S-] | 58.4 |
| [C]#Cc1cccc(F)c1 | [C-]#Cc1cccc(F)c1 | 77.9 |